Conformers, computed (gas phase, atoms numbered as in the SMILES, hydrogens last, from a machine-learned potential, ±0.1 kcal/mol):

**NS(=O)(=O)[C@@H]1CC[C@@H](C[C@@H]2NCC[C@H]2Cl)C1**

conformer: shape, relative energy (kcal/mol)
1: H17-N1-S2-O3 112°; N1-S2-C5-C6 63°; C7-C8-C9-C10 180°; C8-C9-C10-N11 -177°, 0.00
2: H17-N1-S2-O3 1°; N1-S2-C5-C6 -177°; C7-C8-C9-C10 -62°; C8-C9-C10-N11 -67°, 0.58
3: H17-N1-S2-O3 5°; N1-S2-C5-C6 -59°; C7-C8-C9-C10 -59°; C8-C9-C10-N11 -59°, 0.62
4: H17-N1-S2-O3 137°; N1-S2-C5-C6 175°; C7-C8-C9-C10 175°; C8-C9-C10-N11 177°, 0.87
5: H17-N1-S2-O3 131°; N1-S2-C5-C6 -60°; C7-C8-C9-C10 180°; C8-C9-C10-N11 -177°, 1.37

**NS(=O)(=O)[C@@H]1CC[C@@H](C[C@H]2NCC[C@@H]2Cl)C1**

1: H17-N1-S2-O3 -136°; N1-S2-C5-C6 63°; C7-C8-C9-C10 176°; C8-C9-C10-N11 60°, 0.00
2: H17-N1-S2-O3 -7°; N1-S2-C5-C6 -177°; C7-C8-C9-C10 -63°; C8-C9-C10-N11 176°, 0.25
3: H17-N1-S2-O3 0°; N1-S2-C5-C6 63°; C7-C8-C9-C10 -65°; C8-C9-C10-N11 175°, 0.25
4: H17-N1-S2-O3 -123°; N1-S2-C5-C6 180°; C7-C8-C9-C10 -168°; C8-C9-C10-N11 167°, 0.81